Molecules relaxed and distorted, calculated positions (Å). Atoms in the order of the SMILES, hydrogens last

FC(F)/C=N\C[C@@H]1CO1

Relaxed:
16
positions
F -1.115 -0.177 -2.642
C -0.548 0.762 -1.832
F -0.658 1.956 -2.462
C -1.307 0.843 -0.525
N -1.270 0.012 0.430
C -0.401 -1.150 0.313
C 0.959 -0.880 0.907
C 1.224 0.238 1.808
O 1.635 0.285 0.432
H 0.507 0.530 -1.713
H -1.941 1.720 -0.427
H -0.274 -1.493 -0.717
H -0.859 -1.964 0.874
H 1.594 -1.755 0.978
H 2.038 0.163 2.516
H 0.416 0.909 2.060

3.299 eV higher:
16
positions
F -1.188 -0.100 -2.728
C -0.504 0.687 -1.812
F -0.736 1.854 -2.366
C -1.292 0.925 -0.413
N -1.311 0.004 0.383
C -0.316 -1.085 0.310
C 1.040 -0.790 0.885
C 1.168 0.312 1.756
O 1.675 0.367 0.502
H 0.355 0.555 -1.647
H -1.943 1.745 -0.399
H -0.222 -1.536 -0.834
H -0.845 -2.055 0.943
H 1.466 -1.755 1.082
H 1.998 0.186 2.505
H 0.345 1.026 2.131

CC(C)(C)CCOS(C)(=O)=O

0.354 eV higher:
27
positions
C -0.209 1.358 -2.152
C 0.038 1.718 -0.703
C -1.255 2.236 -0.099
C 1.130 2.768 -0.628
C 0.586 0.485 0.064
C -0.337 -0.660 0.088
O 0.285 -1.738 0.851
S -0.503 -3.019 1.043
C 0.666 -3.910 2.033
O -1.670 -2.788 1.806
O -0.674 -3.675 -0.200
H -1.030 0.648 -2.284
H 0.715 0.957 -2.604
H -0.472 2.254 -2.755
H -1.513 3.153 -0.528
H -2.050 1.533 -0.169
H -1.091 2.436 1.012
H 2.064 2.438 -1.064
H 0.826 3.679 -1.154
H 1.285 3.117 0.382
H 0.774 0.774 1.122
H 1.521 0.203 -0.340
H -0.573 -1.097 -0.872
H -1.276 -0.457 0.582
H 1.583 -4.021 1.427
H 0.843 -3.376 2.919
H 0.206 -4.896 2.219

Relaxed:
27
positions
C -0.187 1.357 -2.165
C 0.057 1.711 -0.699
C -1.234 2.240 -0.075
C 1.126 2.799 -0.622
C 0.582 0.495 0.078
C -0.353 -0.689 0.107
O 0.319 -1.723 0.877
S -0.507 -3.061 1.041
C 0.662 -3.932 2.014
O -1.678 -2.800 1.812
O -0.643 -3.691 -0.231
H -0.996 0.636 -2.281
H 0.712 0.938 -2.619
H -0.461 2.252 -2.727
H -1.542 3.160 -0.574
H -2.053 1.527 -0.169
H -1.094 2.460 0.984
H 2.062 2.458 -1.067
H 0.803 3.694 -1.156
H 1.324 3.077 0.414
H 0.789 0.794 1.109
H 1.530 0.174 -0.361
H -0.550 -1.086 -0.888
H -1.297 -0.462 0.601
H 1.581 -4.034 1.446
H 0.823 -3.386 2.938
H 0.223 -4.905 2.214

NC(=O)/C(CO)=N/O

2.414 eV higher:
14
positions
N 1.897 0.184 -1.204
C 1.131 0.385 -0.184
O 1.503 1.321 0.825
C -0.158 -0.227 0.007
C -0.978 0.039 1.236
O -1.176 1.665 1.191
N -0.392 -1.142 -0.841
O -1.739 -1.603 -0.667
H 1.515 -0.394 -1.894
H 2.817 0.577 -1.302
H -2.030 -0.155 1.012
H -0.608 -0.333 2.201
H -0.385 1.993 1.317
H -1.770 -2.301 -1.417

Relaxed:
14
positions
N 1.892 0.185 -1.232
C 1.167 0.494 -0.143
O 1.535 1.282 0.716
C -0.160 -0.197 -0.007
C -1.025 0.191 1.163
O -1.146 1.590 1.280
N -0.415 -1.085 -0.892
O -1.631 -1.721 -0.682
H 1.547 -0.490 -1.888
H 2.789 0.617 -1.351
H -2.022 -0.213 1.021
H -0.597 -0.254 2.066
H -0.247 1.926 1.375
H -1.685 -2.322 -1.428

NCC(=O)[C@@H](O)c1ccc(N)cc1

4.258 eV higher:
25
positions
N -2.274 -1.234 2.800
C -1.108 -0.893 2.140
C -0.546 -1.762 1.112
O -1.082 -2.876 0.940
C 0.880 -1.576 0.433
O 1.185 -2.552 -0.259
C 0.763 -0.370 -0.431
C 0.074 -0.236 -1.449
C -0.108 1.056 -2.272
C 0.567 2.144 -1.768
N 0.275 3.314 -2.390
C 1.139 2.040 -0.495
C 1.424 0.916 0.211
H -2.241 -2.202 3.240
H -3.032 -1.347 2.116
H -1.236 -0.002 1.541
H -0.273 -0.641 2.794
H 1.611 -1.502 1.303
H 0.609 -3.260 -0.274
H -0.378 -1.182 -2.000
H -0.651 0.999 -3.125
H 1.029 4.102 -2.127
H 0.109 3.362 -3.366
H 1.637 3.006 -0.052
H 1.706 1.042 1.115

Relaxed:
25
positions
N -2.272 -1.262 2.787
C -1.043 -0.875 2.132
C -0.477 -1.880 1.150
O -1.043 -2.922 0.891
C 0.857 -1.563 0.474
O 1.225 -2.636 -0.351
C 0.749 -0.269 -0.298
C 0.045 -0.230 -1.500
C -0.109 0.960 -2.193
C 0.442 2.147 -1.700
N 0.237 3.352 -2.370
C 1.148 2.108 -0.497
C 1.299 0.911 0.190
H -2.154 -2.164 3.230
H -2.996 -1.396 2.094
H -1.187 0.066 1.601
H -0.271 -0.673 2.881
H 1.597 -1.428 1.272
H 0.532 -3.301 -0.235
H -0.371 -1.145 -1.901
H -0.658 0.974 -3.126
H 0.930 4.057 -2.180
H 0.074 3.256 -3.358
H 1.586 3.017 -0.105
H 1.861 0.898 1.115